Relaxed molecules, calculated positions (Å). Atoms in the order of the SMILES, hydrogens last

| atom | x (Å) | y (Å) | z (Å) |
| --- | --- | --- | --- |
| C1 | 1.527 | 2.071 | -2.862 |
| C2 | 0.710 | 2.220 | -1.989 |
| C3 | -0.290 | 2.375 | -0.933 |
| C4 | -0.376 | 1.169 | -0.050 |
| C5 | -0.445 | -0.202 | -0.418 |
| C6 | -0.536 | -0.851 | 0.768 |
| C7 | -0.597 | -2.290 | 1.159 |
| N8 | 0.563 | -2.775 | 1.900 |
| O9 | -0.526 | 0.041 | 1.776 |
| N10 | -0.417 | 1.325 | 1.247 |
| H11 | 2.249 | 1.953 | -3.631 |
| H12 | -1.263 | 2.555 | -1.393 |
| H13 | -0.058 | 3.241 | -0.316 |
| H14 | -0.413 | -0.626 | -1.406 |
| H15 | -0.713 | -2.883 | 0.254 |
| H16 | -1.484 | -2.455 | 1.771 |
| H17 | 1.406 | -2.615 | 1.364 |
| H18 | 0.663 | -2.252 | 2.759 |

Bonds of each atom but hydrogen, with their lengths:
C1: C2 1.205, H11 1.061
C2: C1 1.205, C3 1.463
C3: C2 1.463, C4 1.497, H12 1.091, H13 1.088
C4: C3 1.497, C5 1.421, N10 1.307
C5: C4 1.421, C6 1.355, H14 1.076
C6: C5 1.355, C7 1.492, O9 1.346
C7: C6 1.492, N8 1.459, H15 1.088, H16 1.090
N8: C7 1.459, H17 1.012, H18 1.011
O9: C6 1.346, N10 1.393
N10: C4 1.307, O9 1.393

Triple bond: C1#C2
Aromatic bonds: C4:C5, C4:N10, C5:C6, C6:O9, O9:N10

SMILES: C#CCc1cc(CN)on1

| atom | x (Å) | y (Å) | z (Å) |
| --- | --- | --- | --- |
| C1 | 2.291 | -2.775 | 0.386 |
| C2 | 1.391 | -1.678 | 0.727 |
| C3 | 0.661 | -0.759 | 1.007 |
| C4 | -0.235 | 0.363 | 1.311 |
| N5 | -1.407 | 0.375 | 0.445 |
| C6 | -2.397 | -0.630 | 0.791 |
| C7 | -1.352 | 0.776 | -0.848 |
| C8 | -0.486 | 1.544 | -1.565 |
| C9 | 0.663 | 2.326 | -1.152 |
| O10 | 1.005 | 2.656 | -0.034 |
| O11 | 1.365 | 2.748 | -2.235 |
| H12 | 3.310 | -2.411 | 0.266 |
| H13 | 2.290 | -3.536 | 1.164 |
| H14 | 1.988 | -3.243 | -0.549 |
| H15 | -0.590 | 0.283 | 2.338 |
| H16 | 0.298 | 1.303 | 1.204 |
| H17 | -2.729 | -0.470 | 1.816 |
| H18 | -3.257 | -0.543 | 0.133 |
| H19 | -1.983 | -1.638 | 0.712 |
| H20 | -2.188 | 0.398 | -1.424 |
| H21 | -0.716 | 1.621 | -2.617 |
| H22 | 2.079 | 3.292 | -1.879 |

Bonds of each atom but hydrogen, with their lengths:
C1: C2 1.459, H12 1.089, H13 1.088, H14 1.089
C2: C1 1.459, C3 1.207
C3: C2 1.207, C4 1.468
C4: C3 1.468, N5 1.457, H15 1.090, H16 1.086
N5: C4 1.457, C6 1.453, C7 1.355
C6: N5 1.453, H17 1.089, H18 1.086, H19 1.093
C7: N5 1.355, C8 1.362, H20 1.083
C8: C7 1.362, C9 1.450, H21 1.080
C9: C8 1.450, O10 1.215, O11 1.358
O10: C9 1.215
O11: C9 1.358, H22 0.966

Double bonds: C7=C8, C9=O10
Triple bond: C2#C3

SMILES: CC#CCN(C)/C=C\C(=O)O

| atom | x (Å) | y (Å) | z (Å) |
| --- | --- | --- | --- |
| C1 | 0.090 | 1.060 | -3.594 |
| C2 | 0.090 | 0.028 | -2.971 |
| C3 | 0.078 | -1.199 | -2.177 |
| C4 | -0.668 | -1.028 | -0.849 |
| C5 | -0.140 | 0.092 | 0.048 |
| C6 | 1.329 | -0.139 | 0.434 |
| C7 | 2.304 | 0.363 | -0.597 |
| O8 | 3.195 | -0.295 | -1.075 |
| C9 | -1.048 | 0.282 | 1.277 |
| C10 | -0.797 | 1.620 | 1.963 |
| C11 | -0.942 | -0.857 | 2.287 |
| H12 | 0.097 | 1.959 | -4.159 |
| H13 | 1.108 | -1.517 | -2.001 |
| H14 | -0.398 | -1.991 | -2.755 |
| H15 | -0.621 | -1.980 | -0.314 |
| H16 | -1.721 | -0.831 | -1.065 |
| H17 | -0.195 | 1.023 | -0.527 |
| H18 | 1.540 | -1.190 | 0.634 |
| H19 | 1.557 | 0.426 | 1.344 |
| H20 | 2.165 | 1.418 | -0.898 |
| H21 | -2.074 | 0.299 | 0.895 |
| H22 | -0.879 | 2.448 | 1.258 |
| H23 | -1.519 | 1.782 | 2.762 |
| H24 | 0.196 | 1.659 | 2.415 |
| H25 | -1.648 | -0.704 | 3.102 |
| H26 | 0.057 | -0.901 | 2.723 |
| H27 | -1.158 | -1.826 | 1.838 |

Bonds of each atom but hydrogen, with their lengths:
C1: C2 1.205, H12 1.062
C2: C1 1.205, C3 1.462
C3: C2 1.462, C4 1.533, H13 1.092, H14 1.090
C4: C3 1.533, C5 1.529, H15 1.093, H16 1.093
C5: C4 1.529, C6 1.536, C9 1.540, H17 1.096
C6: C5 1.536, C7 1.505, H18 1.090, H19 1.095
C7: C6 1.505, O8 1.206, H20 1.106
O8: C7 1.206
C9: C5 1.540, C10 1.524, C11 1.526, H21 1.095
C10: C9 1.524, H22 1.091, H23 1.089, H24 1.092
C11: C9 1.526, H25 1.089, H26 1.091, H27 1.090

Double bond: C7=O8
Triple bond: C1#C2

SMILES: C#CCC[C@H](CC=O)C(C)C

| atom | x (Å) | y (Å) | z (Å) |
| --- | --- | --- | --- |
| O1 | -0.292 | 1.597 | 1.999 |
| C2 | 0.514 | 1.319 | 1.155 |
| O3 | 1.791 | 1.733 | 1.176 |
| C4 | 0.229 | 0.488 | -0.084 |
| C5 | -1.167 | -0.113 | 0.025 |
| C6 | -1.628 | -0.748 | -1.257 |
| F7 | -1.634 | 0.127 | -2.271 |
| F8 | -0.844 | -1.770 | -1.625 |
| F9 | -2.870 | -1.223 | -1.133 |
| C10 | 1.327 | -0.546 | -0.263 |
| O11 | 2.118 | -0.566 | -1.160 |
| O12 | 1.305 | -1.445 | 0.741 |
| H13 | 1.904 | 2.254 | 1.981 |
| H14 | 0.300 | 1.153 | -0.943 |
| H15 | -1.876 | 0.670 | 0.281 |
| H16 | -1.203 | -0.867 | 0.808 |
| H17 | 2.024 | -2.067 | 0.571 |

Bonds of each atom but hydrogen, with their lengths:
O1: C2 1.200
C2: O1 1.200, O3 1.343, C4 1.519
O3: C2 1.343, H13 0.966
C4: C2 1.519, C5 1.524, C10 1.519, H14 1.089
C5: C4 1.524, C6 1.503, H15 1.087, H16 1.088
C6: C5 1.503, F7 1.339, F8 1.340, F9 1.336
F7: C6 1.339
F8: C6 1.340
F9: C6 1.336
C10: C4 1.519, O11 1.196, O12 1.348
O11: C10 1.196
O12: C10 1.348, H17 0.966

Double bonds: O1=C2, C10=O11

SMILES: O=C(O)C(CC(F)(F)F)C(=O)O